Computed geometry (gas phase, Å, at the energy minimum):

CP(C)c1onc2c1C[C@H](Br)CN[C@](Br)(P(C)C)C2, C12H20Br2N2OP2

39
CP(C)c1onc2c1C[C@H](Br)CN[C@](Br)(P(C)C)C2
C -0.03 -3.91 -0.32
P 0.86 -3.35 1.18
C 2.50 -4.11 0.87
C 1.22 -1.65 0.66
O 2.02 -1.43 -0.42
N 2.12 -0.05 -0.64
C 1.38 0.51 0.28
C 0.79 -0.46 1.15
C -0.03 -0.22 2.37
C -1.45 0.31 2.17
Br -2.52 -0.97 1.15
C -1.56 1.69 1.53
N -1.22 1.73 0.11
C -0.11 2.41 -0.36
Br -0.19 4.46 0.11
P 0.02 2.46 -2.23
C -1.63 3.14 -2.67
C -0.32 0.70 -2.67
C 1.20 1.99 0.32
H -0.99 -3.40 -0.38
H -0.21 -4.98 -0.24
H 0.54 -3.71 -1.23
H 2.41 -5.19 0.99
H 3.22 -3.75 1.61
H 2.88 -3.89 -0.13
H -0.09 -1.15 2.94
H 0.48 0.51 3.02
H -1.94 0.35 3.14
H -0.92 2.38 2.08
H -2.58 2.04 1.65
H -2.03 1.83 -0.47
H -1.72 4.17 -2.34
H -2.47 2.55 -2.29
H -1.69 3.12 -3.76
H -0.55 0.69 -3.74
H -1.16 0.28 -2.12
H 0.57 0.10 -2.51
H 2.02 2.49 -0.19
H 1.19 2.33 1.36

Rotational constants (GHz): 0.331, 0.139, 0.122

CCc1ccoc1NS(=O)(=O)c1cnnc(N)n1, C9H11N5O3S

29
CCc1ccoc1NS(=O)(=O)c1cnnc(N)n1
C -0.23 -3.71 -0.77
C 1.12 -3.01 -0.60
C 1.09 -1.60 -1.09
C 0.94 -1.15 -2.44
C 0.95 0.21 -2.41
O 1.08 0.65 -1.13
C 1.18 -0.47 -0.35
N 1.29 -0.28 1.03
S -0.07 -0.18 1.94
O 0.37 0.07 3.27
O -0.91 -1.28 1.60
C -0.89 1.28 1.33
C -2.15 1.21 0.76
N -2.73 2.32 0.30
N -2.10 3.47 0.40
C -0.87 3.48 0.96
N -0.24 4.67 0.99
N -0.22 2.41 1.44
H -0.17 -4.74 -0.43
H -0.53 -3.71 -1.82
H -1.00 -3.19 -0.20
H 1.40 -3.01 0.46
H 1.89 -3.56 -1.13
H 0.84 -1.76 -3.32
H 0.88 0.96 -3.16
H 2.01 0.36 1.35
H -2.69 0.29 0.66
H -0.79 5.49 0.81
H 0.56 4.76 1.59

Rotational constants (GHz): 0.648, 0.295, 0.255

O=C/C(CC(F)(F)F)=N\O, C4H4F3NO2

14
O=C/C(CC(F)(F)F)=N\O
O -0.86 1.77 1.42
C -0.71 1.61 0.24
C -0.49 0.24 -0.33
C -0.23 -0.89 0.61
C 1.24 -1.05 0.93
F 1.95 -1.36 -0.16
F 1.43 -2.02 1.83
F 1.76 0.08 1.43
N -0.53 -0.04 -1.58
O -0.77 1.07 -2.37
H -0.74 2.44 -0.47
H -0.57 -1.83 0.17
H -0.75 -0.72 1.55
H -0.76 0.70 -3.26

Rotational constants (GHz): 2.023, 0.950, 0.750